**Calculated enthalpies of homolysis (gas phase, 298.15 K, ±0.02 eV)**

**O=C(OCS)C(O)C(F)(F)F**

bond,radicals formed,enthalpy of homolysis (eV)
C-F,O=C(OCS)C(O)[C](F)F + [F],5.486
O-H,[O]C(C(=O)OCS)C(F)(F)F + [H],4.909
C-O,O=[C]C(O)C(F)(F)F + [O]CS,4.391
C-H,O=C(O[CH]S)C(O)C(F)(F)F + [H],4.223
C-O,O=C([CH]C(F)(F)F)OCS + [OH],4.038
C-H,O=C(OCS)[C](O)C(F)(F)F + [H],3.818
S-H,O=C(OC[S])C(O)C(F)(F)F + [H],3.811
C-C,O=[C]OCS + O[CH]C(F)(F)F,3.796
C-O,[O]C(=O)C(O)C(F)(F)F + [CH2]S,3.775
C-C,O=C([CH]O)OCS + F[C](F)F,3.467
C-S,[CH2]OC(=O)C(O)C(F)(F)F + [SH],3.252

**O=C(OCS)C(O)Cc1ccccc1**

bond,radicals formed,enthalpy of homolysis (eV)
C-H,O=C(OCS)C(O)Cc1cc[c]cc1 + [H],4.891
C-H,O=C(OCS)C(O)Cc1c[c]ccc1 + [H],4.815
C-H,O=C(OCS)C(O)Cc1[c]cccc1 + [H],4.809
O-H,[O]C(Cc1ccccc1)C(=O)OCS + [H],4.728
C-C,[CH2]C(O)C(=O)OCS + [c]1ccccc1,4.484
C-O,O=[C]C(O)Cc1ccccc1 + [O]CS,4.326
C-H,O=C(O[CH]S)C(O)Cc1ccccc1 + [H],4.179
C-H,O=C(OCS)C(O)[CH]c1ccccc1 + [H],3.934
C-C,O=[C]OCS + O[CH]Cc1ccccc1,3.893
C-O,O=C([CH]Cc1ccccc1)OCS + [OH],3.853
S-H,O=C(OC[S])C(O)Cc1ccccc1 + [H],3.780
C-O,[O]C(=O)C(O)Cc1ccccc1 + [CH2]S,3.631
C-H,O=C(OCS)[C](O)Cc1ccccc1 + [H],3.609
C-S,[CH2]OC(=O)C(O)Cc1ccccc1 + [SH],3.183
C-C,O=C([CH]O)OCS + [CH2]c1ccccc1,2.734